Proton affinities of NC(=O)Cc1cccs1 (computed, gas phase, 298.15 K, from a machine-learned potential, ±2 kJ/mol)

ion formed	atom	proton affinity (kJ/mol)
NC(=[OH+])Cc1cccs1	O	888.2